**Effects of one substituent (computed, isolated molecules, 298.15 K, from a machine-learned potential, ±2 kJ/mol)**

**Bond dissociation enthalpy**

{"substituent": "trifluoromethyl", "molecule": "CC(=O)NCC(=O)OC(=O)CC(F)(F)F", "product": "CC(=O)NCC([O])=O + O=[C]CC(F)(F)F", "bond_dissociation_enthalpy_kj_per_mol": 381.6}
{"substituent": "H", "molecule": "CC(=O)NCC(=O)OC(C)=O", "product": "CC(=O)NCC([O])=O + C[C]=O", "bond_dissociation_enthalpy_kj_per_mol": 382.6}
{"substituent": "allyl", "molecule": "C=CCCC(=O)OC(=O)CNC(C)=O", "product": "C=CCC[C]=O + CC(=O)NCC([O])=O", "bond_dissociation_enthalpy_kj_per_mol": 384.0}
{"substituent": "carbamoyl", "molecule": "CC(=O)NCC(=O)OC(=O)CC(N)=O", "product": "CC(=O)NCC([O])=O + NC(=O)C[C]=O", "bond_dissociation_enthalpy_kj_per_mol": 387.0}
{"substituent": "oxiranyl", "molecule": "CC(=O)NCC(=O)OC(=O)CC1CO1", "product": "CC(=O)NCC([O])=O + O=[C]CC1CO1", "bond_dissociation_enthalpy_kj_per_mol": 391.1}
{"substituent": "4-chlorophenyl", "molecule": "CC(=O)NCC(=O)OC(=O)Cc1ccc(Cl)cc1", "product": "CC(=O)NCC([O])=O + O=[C]Cc1ccc(Cl)cc1", "bond_dissociation_enthalpy_kj_per_mol": 394.0}

{"substituent": "aminomethyl", "molecule": "COc1ccc(CN)cc1", "product": "COc1[c]cc(CN)cc1 + [H]", "bond_dissociation_enthalpy_kj_per_mol": 469.6}
{"substituent": "isopropyl", "molecule": "COc1ccc(C(C)C)cc1", "product": "COc1[c]cc(C(C)C)cc1 + [H]", "bond_dissociation_enthalpy_kj_per_mol": 470.2}
{"substituent": "acetamido", "molecule": "COc1ccc(NC(C)=O)cc1", "product": "COc1[c]cc(NC(C)=O)cc1 + [H]", "bond_dissociation_enthalpy_kj_per_mol": 470.6}
{"substituent": "2-hydroxyethyl", "molecule": "COc1ccc(CCO)cc1", "product": "COc1[c]cc(CCO)cc1 + [H]", "bond_dissociation_enthalpy_kj_per_mol": 470.9}
{"substituent": "mercapto", "molecule": "COc1ccc(S)cc1", "product": "COc1[c]cc(S)cc1 + [H]", "bond_dissociation_enthalpy_kj_per_mol": 471.0}
{"substituent": "vinyl", "molecule": "C=Cc1ccc(OC)cc1", "product": "C=Cc1c[c]c(OC)cc1 + [H]", "bond_dissociation_enthalpy_kj_per_mol": 471.1}
{"substituent": "methoxycarbonyl", "molecule": "COC(=O)c1ccc(OC)cc1", "product": "COC(=O)c1c[c]c(OC)cc1 + [H]", "bond_dissociation_enthalpy_kj_per_mol": 472.0}
{"substituent": "nitro", "molecule": "COc1ccc([N+](=O)[O-])cc1", "product": "COc1[c]cc([N+](=O)[O-])cc1 + [H]", "bond_dissociation_enthalpy_kj_per_mol": 474.0}

**Deprotonation enthalpy**

{"substituent": "nitro", "molecule": "O=C(NCO)NC[N+](=O)[O-]", "product": "O=C(N[CH-][N+](=O)[O-])NCO", "deprotonation_enthalpy_kj_per_mol": 1425.8}
{"substituent": "formyl", "molecule": "O=CCNC(=O)NCO", "product": "O=C[CH-]NC(=O)NCO", "deprotonation_enthalpy_kj_per_mol": 1431.2}
{"substituent": "acetyl", "molecule": "CC(=O)CNC(=O)NCO", "product": "CC(=O)[CH-]NC(=O)NCO", "deprotonation_enthalpy_kj_per_mol": 1446.3}
{"substituent": "carboxy", "molecule": "O=C(O)CNC(=O)NCO", "product": "O=C(O)[CH-]NC(=O)NCO", "deprotonation_enthalpy_kj_per_mol": 1470.5}
{"substituent": "cyano", "molecule": "N#CCNC(=O)NCO", "product": "N#C[CH-]NC(=O)NCO", "deprotonation_enthalpy_kj_per_mol": 1471.7}
{"substituent": "methylsulfonyl", "molecule": "CS(=O)(=O)CNC(=O)NCO", "product": "CS(=O)(=O)[CH-]NC(=O)NCO", "deprotonation_enthalpy_kj_per_mol": 1471.9}
{"substituent": "methoxycarbonyl", "molecule": "COC(=O)CNC(=O)NCO", "product": "COC(=O)[CH-]NC(=O)NCO", "deprotonation_enthalpy_kj_per_mol": 1479.7}
{"substituent": "carbamoyl", "molecule": "NC(=O)CNC(=O)NCO", "product": "NC(=O)[CH-]NC(=O)NCO", "deprotonation_enthalpy_kj_per_mol": 1497.0}